Calculated positions (bohr) and forces (hartree/bohr, ±0.00018), one bond to hydrogen stretched or pressed. Atoms in the order of the SMILES, hydrogens last

molecule                bond    relaxed length (bohr)  length (bohr)  force on H, away from its neighbour (hartree/bohr)  energy above the relaxed shape (hartree)
N#C/C=C/C=C/C=C/C(F)F   C5–H14  2.050                  2.254          -0.0531                                             0.0060
CS(=O)(=O)OCCCN         C8–H18  2.068                  2.273          -0.0483                                             0.0055
CC(C)(C)C[C@@H](Br)C=O  C1–H11  2.060                  2.267          -0.0511                                             0.0058

# N#C/C=C/C=C/C=C/C(F)F

N1: at (-11.046, 1.424, -0.247); force (0.0011, 0.0003, 0.0002)
C2: at (-8.910, 1.818, 0.044); force (-0.0015, -0.0005, -0.0003)
C3: at (-6.291, 2.329, 0.409); force (-0.0001, 0.0003, 0.0001)
C4: at (-4.499, 0.595, -0.091); force (0.0010, 0.0026, 0.0009)
C5: at (-1.837, 1.066, 0.264); force (0.0124, 0.0432, 0.0167)
C6: at (-0.048, -0.673, -0.243); force (0.0010, 0.0026, 0.0009)
C7: at (2.623, -0.216, 0.104); force (0.0004, 0.0000, 0.0000)
C8: at (4.414, -1.929, -0.396); force (0.0005, -0.0003, 0.0000)
C9: at (7.138, -1.378, -0.012); force (-0.0004, -0.0006, 0.0000)
F10: at (8.421, -1.657, -2.223); force (0.0001, 0.0001, -0.0002)
F11: at (8.161, -3.065, 1.638); force (-0.0001, 0.0002, 0.0000)
H12: at (-5.805, 4.185, 1.111); force (0.0002, -0.0002, 0.0000)
H13: at (-5.055, -1.245, -0.795); force (0.0003, -0.0003, 0.0000)
H14: at (-1.230, 3.093, 1.042); force (-0.0144, -0.0477, -0.0184)
H15: at (-0.607, -2.514, -0.949); force (-0.0004, 0.0001, 0.0000)
H16: at (3.170, 1.630, 0.811); force (-0.0003, 0.0000, 0.0000)
H17: at (3.963, -3.797, -1.103); force (0.0000, 0.0002, 0.0000)
H18: at (7.494, 0.518, 0.703); force (0.0001, 0.0002, 0.0001)

# CS(=O)(=O)OCCCN

C1: at (0.891, -3.482, -2.551); force (0.0003, -0.0002, -0.0004)
S2: at (3.648, -2.090, -1.314); force (-0.0001, -0.0001, -0.0002)
O3: at (4.436, -3.509, 0.835); force (0.0001, -0.0001, 0.0003)
O4: at (5.338, -1.569, -3.330); force (-0.0001, 0.0000, 0.0001)
O5: at (2.642, 0.568, -0.407); force (0.0000, 0.0001, -0.0004)
C6: at (1.398, 0.664, 2.032); force (-0.0003, -0.0002, -0.0001)
C7: at (-0.385, 2.890, 1.983); force (-0.0013, 0.0019, 0.0002)
C8: at (-2.460, 2.623, 0.013); force (-0.0255, 0.0337, 0.0010)
N9: at (-3.937, 0.326, 0.469); force (0.0004, 0.0032, -0.0004)
H10: at (-0.595, -3.431, -1.134); force (-0.0002, 0.0001, 0.0003)
H11: at (0.341, -2.429, -4.223); force (-0.0001, 0.0002, 0.0000)
H12: at (1.373, -5.417, -3.040); force (-0.0001, 0.0001, 0.0000)
H13: at (2.849, 0.864, 3.472); force (-0.0001, 0.0001, 0.0001)
H14: at (0.369, -1.085, 2.349); force (0.0002, -0.0002, 0.0000)
H15: at (-1.223, 3.062, 3.863); force (0.0002, 0.0000, 0.0001)
H16: at (0.677, 4.621, 1.631); force (-0.0001, -0.0001, 0.0000)
H17: at (-1.601, 2.459, -1.851); force (-0.0014, 0.0017, -0.0001)
H18: at (-3.717, 4.517, 0.013); force (0.0274, -0.0398, -0.0004)
H19: at (-5.235, 0.095, -0.914); force (0.0002, -0.0001, 0.0000)
H20: at (-4.923, 0.497, 2.101); force (0.0004, -0.0002, -0.0001)

# CC(C)(C)C[C@@H](Br)C=O

C1: at (2.351, 2.170, 1.382); force (0.0399, 0.0114, -0.0171)
C2: at (0.729, 0.992, -0.695); force (0.0028, 0.0003, -0.0012)
C3: at (2.027, -1.380, -1.710); force (-0.0007, 0.0002, -0.0002)
C4: at (0.435, 2.895, -2.845); force (-0.0001, 0.0004, 0.0001)
C5: at (-1.946, 0.428, 0.298); force (-0.0004, 0.0001, -0.0002)
C6: at (-2.118, -1.511, 2.408); force (-0.0006, -0.0007, 0.0000)
Br7: at (-5.482, -1.321, 3.953); force (0.0002, 0.0000, -0.0001)
C8: at (-1.972, -4.223, 1.535); force (0.0001, 0.0004, 0.0002)
O9: at (-0.562, -5.765, 2.433); force (0.0003, -0.0001, 0.0002)
H10: at (1.452, 3.858, 2.151); force (0.0016, 0.0009, -0.0007)
H11: at (4.371, 2.770, 0.547); force (-0.0454, -0.0135, 0.0192)
H12: at (2.690, 0.855, 2.933); force (0.0019, 0.0005, -0.0009)
H13: at (2.462, -2.725, -0.214); force (0.0000, -0.0002, 0.0002)
H14: at (3.802, -0.868, -2.620); force (0.0002, 0.0001, 0.0000)
H15: at (0.851, -2.330, -3.115); force (0.0000, 0.0001, 0.0002)
H16: at (-0.690, 2.107, -4.380); force (-0.0002, -0.0003, -0.0004)
H17: at (-0.495, 4.614, -2.188); force (0.0001, 0.0000, 0.0000)
H18: at (2.278, 3.417, -3.604); force (0.0000, -0.0002, 0.0002)
H19: at (-2.766, 2.193, 0.980); force (-0.0001, 0.0000, 0.0001)
H20: at (-3.140, -0.209, -1.268); force (0.0004, 0.0003, 0.0004)
H21: at (-0.792, -1.202, 3.940); force (0.0003, 0.0002, 0.0003)
H22: at (-3.301, -4.709, 0.001); force (-0.0001, 0.0000, -0.0003)